Deprotonation enthalpy by substituent, computed (gas phase, 298.15 K, ±1.8 kJ/mol):

| substituent | molecule | product | deprotonation enthalpy (kJ/mol) |
| --- | --- | --- | --- |
| nitro | O=[N+]([O-])CCCF | O=[N+]([O-])[CH-]CCF | 1464.5 |
| methoxycarbonyl | COC(=O)CCCF | COC(=O)[CH-]CCF | 1530.4 |
| methylsulfonyl | CS(=O)(=O)CCCF | CS(=O)(=O)[CH-]CCF | 1514.5 |
| cyano | N#CCCCF | N#C[CH-]CCF | 1541.1 |
| acetyl | CC(=O)CCCF | CC(=O)[CH-]CCF | 1509.5 |
| carbamoyl | NC(=O)CCCF | NC(=O)[CH-]CCF | 1543.9 |
| carboxy | O=C(O)CCCF | O=C(O)[CH-]CCF | 1518.4 |
| formyl | O=CCCCF | O=C[CH-]CCF | 1498.6 |